Computed reaction energies (gas phase, 298.15 K, ±0.5 to 1 kcal/mol):

| reaction | ΔH (kcal/mol) |
| --- | --- |
| Sc1c[nH]c2cc(-c3ccccc3)ccc12 + ClCl (chlorine) -> Sc1c[nH]c2cc(-c3cccc(Cl)c3)ccc12 + Cl (hydrogen chloride) | -29.7 |
| Sc1c[nH]c2cc(-c3ccccc3)ccc12 + ClCl (chlorine) -> Sc1c[nH]c2cc(-c3ccccc3)c(Cl)cc12 + Cl (hydrogen chloride) | -27.2 |
| C#CCC(=S)C(=O)OC + ClCl (chlorine) -> C#CC(Cl)C(=S)C(=O)OC + Cl (hydrogen chloride) | -22.2 |
| C#CCC(=S)C(=O)OC + [H][H] (hydrogen) -> C=CCC(=S)C(=O)OC | -42.1 |
| C=Cc1nc(C(=O)O)c[nH]1 + O (water) -> CC(O)c1nc(C(=O)O)c[nH]1 | -11.0 |
| C=Cc1nc(C(=O)O)c[nH]1 -> C=Cc1ncc[nH]1 + O=C=O (carbon dioxide) | -2.6 |
| CS(=O)(=O)C1CCCNC1C(=O)Oc1cc(O)on1 + ClCl (chlorine) -> CS(=O)(=O)C1CCCNC1C(=O)Oc1noc(O)c1Cl + Cl (hydrogen chloride) | -21.5 |
| CS(=O)(=O)C1CCCNC1C(=O)Oc1cc(O)on1 + ClCl (chlorine) -> CS(=O)(=O)C1CCC(Cl)NC1C(=O)Oc1cc(O)on1 + Cl (hydrogen chloride) | -32.9 |
| ON=CC1CCCCC1 + ClCl (chlorine) -> ON=CC1CCCC(Cl)C1 + Cl (hydrogen chloride) | -31.9 |
| ON=CC1CCCCC1 + C (methane) -> C=NO + CC1CCCCC1 (methylcyclohexane) | 6.7 |
| N#CCCCBr + C (methane) -> C#N (hydrogen cyanide) + CCCCBr | 9.9 |
| N#CCCCBr + ClCl (chlorine) -> N#CC(Cl)CCBr + Cl (hydrogen chloride) | -23.7 |
| NCc1cc2ccc(N)cc2o1 + O[N+](=O)[O-] (nitric acid) -> NCc1cc2c([N+](=O)[O-])cc(N)cc2o1 + O (water) | -31.1 |
| NCc1cc2ccc(N)cc2o1 + C (methane) -> CN (methylamine) + Cc1cc2ccc(N)cc2o1 | 3.8 |
| CSC(NC(=O)c1ccccc1)C(C)C + OO (hydrogen peroxide) -> CC(C)C(NC(=O)c1ccccc1)S(C)=O + O (water) | -53.9 |
| CSC(NC(=O)c1ccccc1)C(C)C + ClCl (chlorine) -> CSC(Cl)(NC(=O)c1ccccc1)C(C)C + Cl (hydrogen chloride) | -25.4 |
| c1ccc(C2COCO2)cc1 + ClCl (chlorine) -> Clc1ccc(C2COCO2)cc1 + Cl (hydrogen chloride) | -29.3 |
| c1ccc(C2COCO2)cc1 + ClCl (chlorine) -> ClC1OCC(c2ccccc2)O1 + Cl (hydrogen chloride) | -36.7 |
| Nc1ccc(CC(=O)NO)cc1 + O[N+](=O)[O-] (nitric acid) -> Nc1ccc(CC(=O)NO)c([N+](=O)[O-])c1 + O (water) | -29.4 |
| Nc1ccc(CC(=O)NO)cc1 + O[N+](=O)[O-] (nitric acid) -> Nc1ccc(CC(=O)NO)cc1[N+](=O)[O-] + O (water) | -31.2 |